## Computed geometry (gas phase, Å, at the energy minimum)

26
C12H11NO2
C 0.47 1.80 0.35
H -1.43 1.17 2.10
C 2.46 0.73 1.18
H -2.71 1.56 0.94
O -2.05 -1.16 1.35
C 1.07 0.85 1.18
H 0.49 0.21 1.83
C 3.25 1.54 0.37
C -1.41 -0.55 -0.85
C -1.70 1.16 1.04
H -1.22 0.31 -1.48
C -1.33 -1.78 -1.37
H -2.57 -3.13 -0.25
H 4.32 1.43 0.37
O -0.88 2.00 0.27
H 0.76 3.34 -1.10
H -0.92 -3.09 0.28
C -1.73 -0.29 0.56
C -1.26 -4.24 -1.44
C -1.54 -3.06 -0.61
C 2.63 2.48 -0.46
H 2.92 -0.00 1.82
C 1.25 2.61 -0.47
H -1.09 -1.88 -2.42
N -1.03 -5.15 -2.10
H 3.23 3.11 -1.09
SMILES: N#CC/C=C\C(=O)COc1ccccc1

42
C14H25NS2
C -0.42 1.82 -2.30
C -1.64 0.93 -2.59
H -0.51 0.66 -5.09
C 0.12 -0.69 1.80
H -0.39 -1.45 4.42
H -2.65 2.40 -3.80
C -0.91 -3.19 3.27
H 1.00 0.26 -1.92
C 2.98 0.25 2.24
H -0.97 2.28 -5.59
C -1.88 -2.50 2.34
C 0.61 1.16 -1.41
H 0.79 -2.74 4.52
C 0.12 -2.22 3.83
H -0.41 -3.99 2.73
C -0.85 1.63 -4.73
H 3.72 0.93 2.65
H 2.51 1.50 0.57
H 1.48 -0.71 0.16
H -2.85 0.76 -4.42
H -1.32 -0.11 -2.69
C 0.96 -1.53 2.76
S 2.17 -0.52 3.66
H -2.39 0.97 -1.80
H -0.77 2.72 -1.80
H -0.81 0.33 -0.24
H 0.24 3.27 -3.79
H 1.46 1.74 1.96
H 1.46 1.84 -1.28
H -2.43 -1.71 2.86
H -0.46 0.05 2.37
S -1.04 -1.78 0.91
C 0.15 2.19 -3.69
H -2.61 -3.19 1.92
H 1.14 1.76 -3.84
C 1.98 0.98 1.37
C -2.15 1.44 -3.94
H -1.46 -3.64 4.10
H 1.51 -2.28 2.18
H 3.51 -0.52 1.67
N 0.06 0.84 -0.11
C 0.94 0.06 0.74
SMILES: C1CCC(CN[C@H]2CCS[C@H]3CCCS[C@H]23)C1

42
C14H25NS2
H -2.53 -3.16 -1.46
C 2.60 -0.28 1.23
H -3.85 0.59 -3.11
H 3.41 0.41 4.39
H 1.87 1.02 -0.29
C 2.71 -0.04 3.69
H 2.72 -2.47 1.34
C -0.59 2.12 -0.36
C -2.41 -2.08 -1.43
C 2.38 -1.63 1.93
C -1.68 2.81 -1.16
H 1.32 -1.77 2.14
C -1.74 0.57 -2.75
H 1.82 -0.68 -0.73
C 3.12 -1.45 3.25
H 0.31 0.29 -2.24
C 2.58 0.76 2.37
S -1.62 2.37 -2.91
C -0.72 0.60 -0.37
H -3.44 0.51 -1.41
H 0.38 2.42 -0.77
H -0.01 -0.95 0.69
H 3.61 -0.31 0.80
H -2.61 -1.76 -0.41
H 1.74 -0.09 4.18
H -4.37 -1.63 -2.16
C -3.34 -1.39 -2.41
C -0.66 0.03 -1.81
H -0.62 2.45 0.68
H 4.20 -1.49 3.07
H 1.65 1.32 2.35
H -3.14 -1.77 -3.41
H -1.57 3.89 -1.13
H 2.88 -2.21 3.99
N 0.25 0.01 0.55
C 1.64 0.03 0.09
H -1.70 0.36 0.05
C -3.16 0.13 -2.39
H -1.51 0.21 -3.75
S -0.67 -1.79 -1.83
H -2.67 2.58 -0.76
H 3.40 1.47 2.26
SMILES: C1CCC(CN[C@H]2CCS[C@@H]3CCCS[C@@H]32)C1

24
C8H14O2
H -4.73 -1.52 -1.04
C -3.06 -1.47 0.32
H -4.34 0.09 -0.45
H 3.57 0.34 1.40
C -0.65 -0.76 0.40
C 1.71 -0.08 0.44
H 0.15 1.07 1.25
C -1.94 -0.55 0.71
H 1.97 -1.00 -0.07
O 4.64 2.14 -0.07
H 3.88 0.48 -1.07
H -0.38 -1.68 -0.11
C -3.91 -0.86 -0.79
H -2.35 -0.23 -1.74
C 3.54 1.33 -0.48
H -2.66 -2.42 -0.02
H -3.71 -1.66 1.19
H 2.85 1.91 -1.09
H 2.47 1.71 1.33
O -3.16 -0.68 -1.98
C 2.83 0.85 0.77
C 0.42 0.15 0.73
H 5.08 2.47 -0.85
H -2.21 0.37 1.22
SMILES: OCC/C=C/C=C/CCO

26
C9H13N3O
C -0.40 -0.06 -2.65
H -0.18 -2.33 -1.05
C -0.92 -0.73 0.16
H -1.89 -2.47 -0.65
H -1.54 -1.85 -3.05
N 1.06 0.90 1.98
H -2.42 -0.60 -2.18
C -1.11 -1.76 -0.94
H 0.55 1.70 -1.83
C 0.28 1.32 0.86
C 1.26 1.60 3.13
H -0.67 0.43 -3.59
C 0.15 0.30 -0.24
H 0.55 -0.57 -2.83
H -1.87 -0.20 0.33
H -0.64 -1.21 1.10
C -1.45 -1.10 -2.27
H 0.84 2.57 3.30
O -0.22 2.41 0.89
C 2.27 -0.23 3.24
H 1.10 -0.22 -0.33
H 2.88 -1.03 3.61
C -0.22 0.98 -1.56
N 1.72 -0.29 2.05
N 2.03 0.91 3.95
H -1.15 1.54 -1.42
SMILES: O=C(C1CCCCC1)n1cncn1